# Conformers (computed, isolated molecules, atoms numbered as in the SMILES, hydrogens last, from a machine-learned potential, ±0.1 kcal/mol)

## NN[C@@H]1O[C@@H]2C[C@@H]3CCCCC[C@H]3N[C@H]12

conformer: shape | relative energy (kcal/mol)
1: H16-N1-N2-C3 -83°; N1-N2-C3-O4 -59° | 0.00
2: H16-N1-N2-C3 81°; N1-N2-C3-O4 -70° | 0.54
3: H16-N1-N2-C3 -76°; N1-N2-C3-O4 47° | 1.13

## NN[C@@H]1OC[C@@H]2NC[C@H](Cl)C[C@@]23CCCO[C@@H]13

1: H18-N1-N2-C3 31°; N1-N2-C3-O4 -54° | 0.00
2: H18-N1-N2-C3 29°; N1-N2-C3-O4 -160° | 2.68
3: H18-N1-N2-C3 149°; N1-N2-C3-O4 -75°; N2 on C3 axial; N7 on C6 equatorial; C11 on C12 axial; C13 on C12 equatorial; O16 on C17 axial; C5 on C6 axial; Cl10 on C9 equatorial; C13 on C12 axial; C17 on C12 equatorial; C11 on C12 equatorial; C6 on C12 axial; C3 on C17 equatorial | 2.73
4: H18-N1-N2-C3 82°; N1-N2-C3-O4 -66° | 4.64
5: H18-N1-N2-C3 36°; N1-N2-C3-O4 69° | 4.80

## NN[C@@H]1OC[C@@H]2NC[C@H](Cl)C[C@]23CCCO[C@@H]13

1: H18-N1-N2-C3 -87°; N1-N2-C3-O4 -53° | 0.00
2: H18-N1-N2-C3 -77°; N1-N2-C3-O4 -155° | 1.30
3: H18-N1-N2-C3 -162°; N1-N2-C3-O4 -63° | 1.88
4: H18-N1-N2-C3 -33°; N1-N2-C3-O4 59° | 1.99
5: H18-N1-N2-C3 155°; N1-N2-C3-O4 62° | 2.63

## NN[C@@H]1OCC[C@@H]2[C@@H]1C[C@@H](S(N)(=O)=O)O[C@H]2C(=O)N[C@H]1COCN1

1: H25-N1-N2-C3 -89°; N1-N2-C3-O4 -50°; C9-C10-S11-N12 62°; C10-S11-N12-H38 -115°; O15-C16-C17-O18 -164°; N2 on C3 axial; C16 on C7 equatorial; C9 on C8 equatorial; C6 on C7 equatorial; C3 on C8 equatorial; S11 on C10 equatorial; C17 on C16 equatorial | 0.00
2: H25-N1-N2-C3 27°; N1-N2-C3-O4 -49°; C9-C10-S11-N12 -62°; C10-S11-N12-H38 -118°; O15-C16-C17-O18 -167°; N2 on C3 axial; C16 on C7 equatorial; C9 on C8 equatorial; C6 on C7 equatorial; C3 on C8 equatorial; S11 on C10 equatorial; C17 on C16 equatorial | 1.29
3: H25-N1-N2-C3 81°; N1-N2-C3-O4 -67°; C9-C10-S11-N12 -178°; C10-S11-N12-H38 127°; O15-C16-C17-O18 -159°; N2 on C3 axial; C16 on C7 equatorial; C9 on C8 equatorial; C6 on C7 equatorial; C3 on C8 equatorial; S11 on C10 equatorial; C17 on C16 equatorial | 2.35
4: H25-N1-N2-C3 88°; N1-N2-C3-O4 -150°; C9-C10-S11-N12 -177°; C10-S11-N12-H38 -107°; O15-C16-C17-O18 -161°; N2 on C3 axial; C16 on C7 equatorial; C9 on C8 equatorial; C6 on C7 equatorial; C3 on C8 equatorial; S11 on C10 equatorial; C17 on C16 equatorial | 3.12
5: H25-N1-N2-C3 -89°; N1-N2-C3-O4 -50°; C9-C10-S11-N12 58°; C10-S11-N12-H38 117°; O15-C16-C17-O18 -152°; N2 on C3 axial; C16 on C7 equatorial; C9 on C8 equatorial; C6 on C7 equatorial; C3 on C8 equatorial; S11 on C10 equatorial; C17 on C16 equatorial; hydrogen bond N24-H···O13 2.27 Å | 5.40

## NN[C@@H]1OCC[C@@H]2[C@@H]1C[C@H](S(N)(=O)=O)O[C@@H]2C(=O)N[C@@H]1COCN1

1: H25-N1-N2-C3 28°; N1-N2-C3-O4 -51°; C9-C10-S11-N12 69°; C10-S11-N12-H38 -119°; O15-C16-C17-O18 174° | 0.00
2: H25-N1-N2-C3 166°; N1-N2-C3-O4 60°; C9-C10-S11-N12 -178°; C10-S11-N12-H38 -121°; O15-C16-C17-O18 176° | 2.46
3: H25-N1-N2-C3 26°; N1-N2-C3-O4 -50°; C9-C10-S11-N12 -179°; C10-S11-N12-H38 -71°; O15-C16-C17-O18 158° | 3.43
4: H25-N1-N2-C3 83°; N1-N2-C3-O4 -67°; C9-C10-S11-N12 69°; C10-S11-N12-H38 112°; O15-C16-C17-O18 173° | 4.14
5: H25-N1-N2-C3 -165°; N1-N2-C3-O4 -62°; C9-C10-S11-N12 57°; C10-S11-N12-H38 -112°; O15-C16-C17-O18 158° | 5.89

## NN[C@@H]1OCN(B(O)O)[C@@H]1/C=N/O

1: H14-N1-N2-C3 -34°; N1-N2-C3-O4 -68°; C5-N6-B7-O8 172°; N6-B7-O8-H20 6°; N6-B7-O9-H21 -179° | 0.00
2: H14-N1-N2-C3 30°; N1-N2-C3-O4 -56°; C5-N6-B7-O8 167°; N6-B7-O8-H20 4°; N6-B7-O9-H21 -179°; hydrogen bond O8-H···N12 2.14 Å | 2.61
3: H14-N1-N2-C3 -85°; N1-N2-C3-O4 -63°; C5-N6-B7-O8 -179°; N6-B7-O8-H20 177°; N6-B7-O9-H21 177° | 3.16
4: H14-N1-N2-C3 -35°; N1-N2-C3-O4 -69°; C5-N6-B7-O8 169°; N6-B7-O8-H20 178°; N6-B7-O9-H21 180° | 3.36
5: H14-N1-N2-C3 -73°; N1-N2-C3-O4 65°; C5-N6-B7-O8 170°; N6-B7-O8-H20 178°; N6-B7-O9-H21 -2° | 8.07